## Enthalpies of isomers (computed, isolated molecules, 298.15 K)

### C6H13FO (±0.4 kcal/mol)

isomer	relative enthalpy (kcal/mol)
CC(C)(C)C[C@@H](O)F	0.0
CC(C)C[C@@H](F)CO	8.1

### C10H9FO (±0.2 kcal/mol)

isomer	relative enthalpy (kcal/mol)
F/C=C\c1cccc([C@@H]2CO2)c1	0.0
F/C=C/c1cccc([C@@H]2CO2)c1	0.5

### C18H24NO2P (±0.3 kcal/mol)

isomer	relative enthalpy (kcal/mol)
CP(C)c1cccc([C@@H](O)C[C@H](N)c2ccccc2CO)c1	0.0
CP(C)c1cccc([C@@H](O)C[C@@H](N)c2ccccc2CO)c1	0.9

### C15H15NO2S (±0.3 kcal/mol)

isomer	relative enthalpy (kcal/mol)
CC(=O)c1cccc(C#C[C@@H]2CNCS[C@H]2C=O)c1	0.0
CC(=O)c1cccc(C#C[C@@H]2CNCS[C@@H]2C=O)c1	0.7

### C14H20N8O (±0.3 kcal/mol)

isomer	relative enthalpy (kcal/mol)
NN[C@@]12CCNC[C@@H](C#Cc3cnnnc3C(N)=O)[C@H]1CCN2	0.0
NN[C@@]12CCNC[C@H](C#Cc3cnnnc3C(N)=O)[C@H]1CCN2	2.9
NN[C@@]12CCNC[C@@H](C#Cc3cnnnc3C(N)=O)[C@@H]1CCN2	3.9
NN[C@@]12CCNC[C@H](C#Cc3cnnnc3C(N)=O)[C@@H]1CCN2	4.9

### C5H5ClO (±0.17 kcal/mol)

isomer	relative enthalpy (kcal/mol)
CC#C[C@@H]1O[C@H]1Cl	0.0
CC#C[C@@H]1O[C@@H]1Cl	0.8

### C9H12O (±0.5 kcal/mol)

isomer	relative enthalpy (kcal/mol)
CCc1cccc(CO)c1	0.0
C=C/C=C(/C=O)C1CCC1	43.8

### C5H7O3P (±0.4 kcal/mol)

isomer	relative enthalpy (kcal/mol)
C#CC/C=C/P(=O)(O)O	0.0
CP(C)C(=O)C(=O)C=O	50.3